## Tautomers (computed, isolated molecules, 298.15 K, ±3 kJ/mol)

| tautomer A | tautomer B | ΔH (A to B) (kJ/mol) | ΔG (A to B) (kJ/mol) |
| --- | --- | --- | --- |
| CC(C)(C)c1ccc2cc(C(=N)O)oc2c1 | CC(C)(C)c1ccc2cc(C(N)=O)oc2c1 | -49 | -52 |
| CC(C)(C)c1ccc2c(c1)OC(=S)C2 | CC(C)(C)c1ccc2cc(S)oc2c1 | 0 | -2 |
| CC(C)c1ccc2c(c1)OC(=N)C2 | CC(C)c1ccc2cc(N)oc2c1 | 0 | 0 |